Computed bond lengths and angles (gas phase, atoms numbered as in the SMILES, hydrogens last)

O=Cc1c(Cl)cccc1O[C@H]1CC[C@H]2SCCC[C@@]23NCC[C@@H]13

| bond | length (Å) |
| --- | --- |
| O1=C2 | 1.211 |
| C2-C3 | 1.491 |
| C3:C4 | 1.398 |
| C4-Cl5 | 1.725 |
| C4:C6 | 1.390 |
| C6:C7 | 1.386 |
| C7:C8 | 1.389 |
| C8:C9 | 1.392 |
| C9-O10 | 1.353 |
| O10-C11 | 1.432 |
| C11-C12 | 1.520 |
| C12-C13 | 1.523 |
| C13-C14 | 1.518 |
| C14-S15 | 1.814 |
| S15-C16 | 1.808 |
| C16-C17 | 1.521 |
| C17-C18 | 1.526 |
| C18-C19 | 1.544 |
| C19-N20 | 1.460 |
| N20-C21 | 1.469 |
| C21-C22 | 1.543 |
| C22-C23 | 1.538 |
| C9:C3 | 1.410 |
| C23-C11 | 1.533 |
| C19-C14 | 1.532 |
| C23-C19 | 1.543 |

| angle | value (degrees) |
| --- | --- |
| O1-C2-C3 | 124.6 |
| C2-C3-C4 | 124.7 |
| C2-C3-C9 | 117.3 |
| C4-C3-C9 | 117.9 |
| C3-C4-Cl5 | 121.5 |
| C3-C4-C6 | 121.4 |
| Cl5-C4-C6 | 117.0 |
| C4-C6-C7 | 119.3 |
| C6-C7-C8 | 121.2 |
| C7-C8-C9 | 119.0 |
| C8-C9-O10 | 124.2 |
| C8-C9-C3 | 121.2 |
| O10-C9-C3 | 114.5 |
| C9-O10-C11 | 120.3 |

O=Cc1c(Cl)cccc1O[C@H]1CC[C@@H]2SCCC[C@]23NCC[C@H]13

| bond | length (Å) |
| --- | --- |
| O1=C2 | 1.209 |
| C2-C3 | 1.487 |
| C3:C4 | 1.397 |
| C4-Cl5 | 1.725 |
| C4:C6 | 1.390 |
| C6:C7 | 1.386 |
| C7:C8 | 1.390 |
| C8:C9 | 1.392 |
| C9-O10 | 1.355 |
| O10-C11 | 1.434 |
| C11-C12 | 1.515 |
| C12-C13 | 1.524 |
| C13-C14 | 1.519 |
| C14-S15 | 1.815 |
| S15-C16 | 1.808 |
| C16-C17 | 1.521 |
| C17-C18 | 1.525 |
| C18-C19 | 1.542 |
| C19-N20 | 1.463 |
| N20-C21 | 1.468 |
| C21-C22 | 1.546 |
| C22-C23 | 1.537 |
| C9:C3 | 1.412 |
| C23-C11 | 1.524 |
| C19-C14 | 1.532 |
| C23-C19 | 1.541 |

| angle | value (degrees) |
| --- | --- |
| O1-C2-C3 | 124.9 |
| C2-C3-C4 | 124.1 |
| C2-C3-C9 | 117.8 |
| C4-C3-C9 | 118.1 |
| C3-C4-Cl5 | 121.4 |
| C3-C4-C6 | 121.5 |
| Cl5-C4-C6 | 117.1 |
| C4-C6-C7 | 119.1 |
| C6-C7-C8 | 121.3 |
| C7-C8-C9 | 119.2 |
| C8-C9-O10 | 124.3 |
| C8-C9-C3 | 120.8 |
| O10-C9-C3 | 114.9 |
| C9-O10-C11 | 119.6 |

O=C[C@H]1C[C@H](F)CC[C@H](/C=C/N2C[C@@H](F)C[C@@H](CO)C2)C1

| bond | length (Å) |
| --- | --- |
| O1=C2 | 1.206 |
| C2-C3 | 1.510 |
| C3-C4 | 1.523 |
| C4-C5 | 1.514 |
| C5-F6 | 1.403 |
| C5-C7 | 1.520 |
| C7-C8 | 1.530 |
| C8-C9 | 1.541 |
| C9-C10 | 1.504 |
| C10=C11 | 1.341 |
| C11-N12 | 1.389 |
| N12-C13 | 1.446 |
| C13-C14 | 1.513 |
| C14-F15 | 1.404 |
| C14-C16 | 1.510 |
| C16-C17 | 1.526 |
| C17-C18 | 1.532 |
| C18-O19 | 1.417 |
| C17-C20 | 1.523 |
| C9-C21 | 1.533 |
| C21-C3 | 1.536 |
| C20-N12 | 1.459 |

| angle | value (degrees) |
| --- | --- |
| O1-C2-C3 | 125.4 |
| C2-C3-C4 | 111.8 |
| C2-C3-C21 | 107.1 |
| C4-C3-C21 | 112.9 |
| C3-C4-C5 | 115.2 |
| C4-C5-F6 | 108.1 |
| C4-C5-C7 | 116.8 |
| F6-C5-C7 | 106.8 |
| C5-C7-C8 | 115.5 |
| C7-C8-C9 | 114.9 |
| C8-C9-C10 | 112.1 |
| C8-C9-C21 | 113.6 |
| C10-C9-C21 | 111.1 |
| C9-C10-C11 | 121.9 |

O=C[C@H]1C[C@H](F)CC[C@@H](/C=C/N2C[C@@H](F)C[C@H](CO)C2)C1

| bond | length (Å) |
| --- | --- |
| O1=C2 | 1.206 |
| C2-C3 | 1.513 |
| C3-C4 | 1.538 |
| C4-C5 | 1.518 |
| C5-F6 | 1.398 |
| C5-C7 | 1.509 |
| C7-C8 | 1.526 |
| C8-C9 | 1.537 |
| C9-C10 | 1.502 |
| C10=C11 | 1.339 |
| C11-N12 | 1.397 |
| N12-C13 | 1.457 |
| C13-C14 | 1.514 |
| C14-F15 | 1.392 |
| C14-C16 | 1.512 |
| C16-C17 | 1.530 |
| C17-C18 | 1.526 |
| C18-O19 | 1.419 |
| C17-C20 | 1.524 |
| C9-C21 | 1.535 |
| C21-C3 | 1.532 |
| C20-N12 | 1.452 |

| angle | value (degrees) |
| --- | --- |
| O1-C2-C3 | 125.7 |
| C2-C3-C4 | 108.8 |
| C2-C3-C21 | 113.4 |
| C4-C3-C21 | 117.3 |
| C3-C4-C5 | 114.4 |
| C4-C5-F6 | 107.0 |
| C4-C5-C7 | 116.4 |
| F6-C5-C7 | 107.6 |
| C5-C7-C8 | 114.6 |
| C7-C8-C9 | 113.4 |
| C8-C9-C10 | 110.9 |
| C8-C9-C21 | 113.8 |
| C10-C9-C21 | 108.4 |
| C9-C10-C11 | 122.6 |

O=C(Oc1nc[nH]n1)C1CCC1

| bond | length (Å) |
| --- | --- |
| O1=C2 | 1.195 |
| C2-O3 | 1.377 |
| O3-C4 | 1.358 |
| C4:N5 | 1.351 |
| N5:C6 | 1.318 |
| C6:N7 | 1.342 |
| N7:N8 | 1.353 |
| C2-C9 | 1.491 |
| C9-C10 | 1.537 |
| C10-C11 | 1.545 |
| C11-C12 | 1.544 |
| N8:C4 | 1.315 |
| C12-C9 | 1.554 |

| angle | value (degrees) |
| --- | --- |
| O1-C2-O3 | 122.8 |
| O1-C2-C9 | 127.3 |
| O3-C2-C9 | 109.8 |
| C2-O3-C4 | 115.2 |
| O3-C4-N5 | 122.0 |
| O3-C4-N8 | 121.3 |
| N5-C4-N8 | 116.7 |
| C4-N5-C6 | 101.8 |
| N5-C6-N7 | 110.1 |
| C6-N7-N8 | 110.5 |
| N7-N8-C4 | 100.9 |
| C2-C9-C10 | 118.1 |
| C2-C9-C12 | 116.5 |
| C10-C9-C12 | 88.5 |

CSCOC(=O)OCO

| bond | length (Å) |
| --- | --- |
| C1-S2 | 1.805 |
| S2-C3 | 1.787 |
| C3-O4 | 1.438 |
| O4-C5 | 1.326 |
| C5=O6 | 1.210 |
| C5-O7 | 1.328 |
| O7-C8 | 1.441 |
| C8-O9 | 1.377 |

| angle | value (degrees) |
| --- | --- |
| C1-S2-C3 | 102.3 |
| S2-C3-O4 | 114.9 |
| C3-O4-C5 | 115.8 |
| O4-C5-O6 | 126.0 |
| O4-C5-O7 | 108.7 |
| O6-C5-O7 | 125.3 |
| C5-O7-C8 | 113.2 |
| O7-C8-O9 | 112.5 |